Bonds broken and formed, calculated (gas phase, 298.15 K, bond dissociation enthalpies in kJ/mol, machine-learned potential, ±2 kJ/mol)

CC(=O)Nc1ncccc1CN + water (O) → NCO + 2-acetamidopyridine (CC(=O)Nc1ccccn1); broken C-C in CC(=O)Nc1ncccc1CN 402, O-H in water (O) 496; formed C-O in NCO 387, C-H in 2-acetamidopyridine (CC(=O)Nc1ccccn1) 478; ΔH 898 - 865 = 33 kJ/mol